Computed forces (±0.009 eV/Å), one bond to hydrogen stretched or pressed. Atoms in the order of the SMILES, hydrogens last

molecule                               bond    relaxed length (Å)  length (Å)  force on H, away from its neighbour (eV/Å)  energy above the relaxed shape (eV)
CC(C)(C)[C@H]1C(=O)NC(=O)[C@H]1C(N)=O  C3–H19  1.092               1.005       3.641                                       0.144
C/C=C\P                                C1–H5   1.090               1.003       3.645                                       0.144